**Bond dissociation enthalpies, computed (isolated molecules, 298.15 K, from a machine-learned potential, ±0.6 kcal/mol)**

COCC(=O)c1cccc(C(=O)OC)c1

| bond | radicals formed | bond dissociation enthalpy (kcal/mol) |
| --- | --- | --- |
| C-O | C[O] + [CH2]C(=O)c1cccc(C(=O)OC)c1 | 77.1 |
| C-C | [CH2]OC + COC(=O)c1cccc([C]=O)c1 | 78.7 |
| C-O | [CH3] + COC(=O)c1cccc(C(=O)C[O])c1 | 83.7 |
| C-H | CO[CH]C(=O)c1cccc(C(=O)OC)c1 + [H] | 84.2 |
| C-O | COCC(=O)c1cccc(C([O])=O)c1 + [CH3] | 88.1 |
| C-H | [CH2]OCC(=O)c1cccc(C(=O)OC)c1 + [H] | 96.8 |
| C-C | COC[C]=O + COC(=O)c1c[c]ccc1 | 97.1 |
| C-H | [CH2]OC(=O)c1cccc(C(=O)COC)c1 + [H] | 99.3 |
| C-O | COCC(=O)c1cccc([C]=O)c1 + C[O] | 101.0 |
| C-C | COCC(=O)c1c[c]ccc1 + CO[C]=O | 107.6 |
| C-H | COCC(=O)c1[c]ccc(C(=O)OC)c1 + [H] | 112.2 |
| C-H | COCC(=O)c1[c]c(C(=O)OC)ccc1 + [H] | 112.6 |
| C-H | COCC(=O)c1c[c]cc(C(=O)OC)c1 + [H] | 113.1 |
| C-H | COCC(=O)c1cc[c]c(C(=O)OC)c1 + [H] | 114.0 |

COCC(=O)c1cccc(C(C)=O)c1

| bond | radicals formed | bond dissociation enthalpy (kcal/mol) |
| --- | --- | --- |
| C-O | C[O] + [CH2]C(=O)c1cccc(C(C)=O)c1 | 77.6 |
| C-C | [CH2]OC + CC(=O)c1cccc([C]=O)c1 | 78.9 |
| C-O | [CH3] + CC(=O)c1cccc(C(=O)C[O])c1 | 83.7 |
| C-H | CO[CH]C(=O)c1cccc(C(C)=O)c1 + [H] | 84.7 |
| C-C | COCC(=O)c1cccc([C]=O)c1 + [CH3] | 85.7 |
| C-H | [CH2]C(=O)c1cccc(C(=O)COC)c1 + [H] | 96.5 |
| C-C | COC[C]=O + CC(=O)c1c[c]ccc1 | 97.2 |
| C-H | [CH2]OCC(=O)c1cccc(C(C)=O)c1 + [H] | 97.5 |
| C-C | COCC(=O)c1c[c]ccc1 + C[C]=O | 98.0 |
| C-H | COCC(=O)c1[c]c(C(C)=O)ccc1 + [H] | 111.4 |
| C-H | COCC(=O)c1[c]ccc(C(C)=O)c1 + [H] | 112.1 |
| C-H | COCC(=O)c1cc[c]c(C(C)=O)c1 + [H] | 112.6 |
| C-H | COCC(=O)c1c[c]cc(C(C)=O)c1 + [H] | 112.9 |

COCC(=O)c1cccc(C(F)(F)F)c1

| bond | radicals formed | bond dissociation enthalpy (kcal/mol) |
| --- | --- | --- |
| C-O | C[O] + [CH2]C(=O)c1cccc(C(F)(F)F)c1 | 77.5 |
| C-C | [CH2]OC + O=[C]c1cccc(C(F)(F)F)c1 | 79.2 |
| C-H | CO[CH]C(=O)c1cccc(C(F)(F)F)c1 + [H] | 83.7 |
| C-O | [CH3] + [O]CC(=O)c1cccc(C(F)(F)F)c1 | 84.2 |
| C-H | [CH2]OCC(=O)c1cccc(C(F)(F)F)c1 + [H] | 96.8 |
| C-C | COC[C]=O + FC(F)(F)c1c[c]ccc1 | 97.1 |
| C-C | COCC(=O)c1c[c]ccc1 + F[C](F)F | 110.0 |
| C-H | COCC(=O)c1[c]ccc(C(F)(F)F)c1 + [H] | 112.7 |
| C-H | COCC(=O)c1[c]c(C(F)(F)F)ccc1 + [H] | 113.3 |
| C-H | COCC(=O)c1c[c]cc(C(F)(F)F)c1 + [H] | 113.4 |
| C-H | COCC(=O)c1cc[c]c(C(F)(F)F)c1 + [H] | 114.3 |
| C-F | COCC(=O)c1cccc([C](F)F)c1 + [F] | 119.3 |